**Calculated interaction energies (gas phase, molecules kept rigid in the shapes that they have in contact, zero with the same shapes far apart, ±0.4 kJ/mol)**

**COC[C@@H](O)S and O=c1cccc[nH]1 (2-pyridone), H···O**

distance (Å): interaction energy (kJ/mol)
1.40: -24
1.60: -50
1.80: -56
2.00: -53
2.20: -47
2.50: -36
2.80: -27
3.30: -17
3.80: -11
4.80: -5
5.80: -3
7.80: -1

**O/N=C/S and CBr (bromomethane), H···Br**

2.10: -6
2.30: -18
2.50: -20
2.70: -19
2.90: -16
3.20: -12
3.50: -9
4.00: -5
4.50: -3
5.50: -1
6.50: 0
8.50: 0